Relaxed molecules, calculated positions (Å). Atoms in the order of the SMILES, hydrogens last

{"atoms": ["O", "C", "C", "C", "C", "C", "C", "C", "C", "F", "H", "H", "H", "H", "H", "H", "H", "H", "H", "H", "H", "H", "H"],
 "positions": [[-1.246, 1.411, 2.351], [-0.206, 0.479, 2.555], [0.352, -0.081, 1.276], [0.027, 0.346, 0.056], [0.567, -0.215, -1.208], [1.173, 0.754, -2.256], [0.548, -0.118, -3.365], [-0.435, -0.661, -2.306], [-0.667, -0.624, 3.485], [-1.724, -1.303, 2.891], [-1.984, 0.927, 1.97], [0.581, 1.025, 3.082], [1.069, -0.889, 1.387], [-0.68, 1.165, -0.041], [1.27, -1.023, -0.999], [0.684, 1.726, -2.198], [2.252, 0.897, -2.248], [0.133, 0.384, -4.235], [1.238, -0.891, -3.696], [-1.338, -0.052, -2.261], [-0.713, -1.712, -2.339], [0.13, -1.343, 3.675], [-1.031, -0.205, 4.42]]}

SMILES: O[C@H](/C=C/C1CCC1)CF

{"atoms": ["C", "C", "C", "O", "C", "C", "C", "C", "N", "C", "C", "H", "H", "H", "H", "H", "H", "H", "H", "H", "H", "H"],
 "positions": [[-2.165, -1.087, -2.808], [-1.021, -1.492, -1.887], [-0.669, -0.389, -0.936], [-1.572, -0.191, 0.155], [-0.249, -0.644, 0.447], [0.633, 0.299, 1.174], [1.798, -0.148, 1.788], [2.615, 0.774, 2.429], [2.349, 2.08, 2.501], [1.221, 2.495, 1.916], [0.339, 1.657, 1.247], [-1.891, -0.222, -3.411], [-2.43, -1.898, -3.484], [-3.047, -0.827, -2.223], [-1.295, -2.374, -1.308], [-0.133, -1.747, -2.472], [-0.327, 0.542, -1.38], [-0.193, -1.68, 0.768], [2.067, -1.196, 1.773], [3.528, 0.448, 2.912], [1.012, 3.554, 1.991], [-0.569, 2.043, 0.807]]}

SMILES: CC[C@H]1O[C@@H]1c1ccncc1

{"atoms": ["O", "C", "C", "C", "Cl", "C", "C", "O", "H", "H", "H", "H", "H", "H", "H"],
 "positions": [[0.215, -1.717, -2.396], [-0.634, -1.896, -1.559], [-0.769, -1.064, -0.31], [0.436, -0.194, -0.032], [1.799, -1.202, 0.549], [0.148, 0.842, 1.013], [0.691, 2.188, 0.896], [-0.676, 1.912, 0.553], [-1.394, -2.685, -1.687], [-1.644, -0.419, -0.45], [-0.99, -1.715, 0.538], [0.774, 0.281, -0.948], [-0.108, 0.46, 1.996], [0.822, 2.791, 1.783], [1.33, 2.421, 0.054]]}

SMILES: O=CC[C@H](Cl)[C@H]1CO1

{"atoms": ["N", "C", "C", "C", "C", "C", "C", "O", "C", "H", "H", "H", "H", "H", "H", "H", "H", "H", "H", "H", "H", "H"],
 "positions": [[-1.133, -0.885, -2.094], [-0.053, -1.244, -1.171], [1.146, -0.339, -1.429], [0.759, 1.009, -0.799], [-0.328, 0.683, 0.259], [0.01, 1.266, 1.603], [-0.26, 0.593, 2.871], [1.069, 0.638, 2.336], [-0.457, -0.846, 0.243], [-1.958, -1.439, -1.902], [-0.862, -1.087, -3.048], [0.221, -2.303, -1.226], [2.016, -0.757, -0.922], [1.384, -0.26, -2.49], [1.623, 1.488, -0.339], [0.362, 1.689, -1.549], [-1.274, 1.126, -0.056], [0.07, 2.35, 1.626], [-0.408, 1.178, 3.77], [-0.716, -0.389, 2.864], [0.253, -1.283, 0.949], [-1.46, -1.189, 0.504]]}

SMILES: N[C@H]1CC[C@H]([C@H]2CO2)C1

{"atoms": ["C", "C", "C", "C", "O", "C", "C", "C", "C", "C", "C", "C", "C", "H", "H", "H", "H", "H", "H", "H", "H", "H", "H", "H", "H", "H", "H"],
 "positions": [[-3.115, -2.12, 3.698], [-1.842, -1.915, 3.366], [-1.267, -2.194, 2.011], [-0.687, -0.95, 1.397], [0.562, -0.515, 1.944], [0.537, -0.975, 0.588], [0.809, 0.029, -0.468], [1.228, -0.383, -1.728], [1.466, 0.551, -2.733], [1.3, 1.913, -2.498], [1.58, 2.928, -3.57], [0.884, 2.317, -1.227], [0.642, 1.393, -0.223], [-3.822, -2.524, 2.985], [-3.481, -1.894, 4.689], [-1.154, -1.506, 4.097], [-2.039, -2.598, 1.353], [-0.467, -2.933, 2.09], [-1.383, -0.137, 1.211], [1.011, -1.942, 0.444], [1.375, -1.437, -1.927], [1.794, 0.215, -3.709], [0.719, 3.575, -3.731], [2.421, 3.565, -3.291], [1.822, 2.444, -4.514], [0.758, 3.373, -1.022], [0.342, 1.718, 0.764]]}

SMILES: C=CC[C@H]1O[C@@H]1c1ccc(C)cc1

{"atoms": ["C", "C", "C", "C", "C", "C", "N", "C", "Si", "C", "C", "C", "C", "C", "H", "H", "H", "H", "H", "H", "H", "H", "H", "H", "H", "H", "H", "H", "H", "H", "H", "H", "H"],
 "positions": [[2.862, -0.444, -4.209], [1.7, -0.099, -3.323], [1.563, -0.693, -2.068], [0.495, -0.382, -1.237], [-0.479, 0.534, -1.643], [-1.66, 0.903, -0.827], [-1.75, 1.192, 0.412], [-0.598, 1.182, 1.29], [-0.815, -0.134, 2.632], [-0.955, -1.836, 1.874], [0.678, -0.056, 3.753], [-2.37, 0.254, 3.584], [-0.359, 1.105, -2.911], [0.721, 0.804, -3.732], [2.824, -1.492, -4.51], [3.808, -0.287, -3.691], [2.863, 0.164, -5.11], [2.301, -1.413, -1.737], [0.403, -0.875, -0.282], [-2.588, 0.986, -1.393], [0.368, 1.099, 0.781], [-0.605, 2.134, 1.828], [-0.003, -2.192, 1.477], [-1.687, -1.845, 1.063], [-1.283, -2.558, 2.624], [1.599, -0.246, 3.201], [0.606, -0.802, 4.547], [0.767, 0.923, 4.226], [-2.529, -0.467, 4.387], [-2.322, 1.249, 4.028], [-3.236, 0.228, 2.923], [-1.118, 1.797, -3.253], [0.801, 1.272, -4.704]]}

SMILES: Cc1ccc(/C=N\C[Si](C)(C)C)cc1